## Bond dissociation enthalpies, calculated (isolated molecules, 298.15 K, ±0.5 kcal/mol)

### CS(=O)(=O)CF

| bond | radicals formed | bond dissociation enthalpy (kcal/mol) |
| --- | --- | --- |
| C-S | [CH3] + O=[S](=O)CF | 73.1 |
| C-S | C[S](=O)=O + [CH2]F | 67.5 |
| C-F | [CH2]S(C)(=O)=O + [F] | 109.1 |
| C-H | [CH2]S(=O)(=O)CF + [H] | 105.2 |
| C-H | CS(=O)(=O)[CH]F + [H] | 100.8 |

### CC(=O)NCS(N)(=O)=O

| bond | radicals formed | bond dissociation enthalpy (kcal/mol) |
| --- | --- | --- |
| C-C | [CH3] + NS(=O)(=O)CN[C]=O | 90.4 |
| C-N | C[C]=O + [NH]CS(N)(=O)=O | 98.1 |
| C-N | CC([NH])=O + [CH2]S(N)(=O)=O | 98.3 |
| C-S | [CH2]NC(C)=O + N[S](=O)=O | 68.7 |
| N-S | CC(=O)NC[S](=O)=O + [NH2] | 77.5 |
| C-H | [CH2]C(=O)NCS(N)(=O)=O + [H] | 98.6 |
| N-H | CC(=O)[N]CS(N)(=O)=O + [H] | 110.4 |
| C-H | CC(=O)N[CH]S(N)(=O)=O + [H] | 93.9 |
| N-H | CC(=O)NCS([NH])(=O)=O + [H] | 107.0 |

### C=CCC(=O)C=CC

| bond | radicals formed | bond dissociation enthalpy (kcal/mol) |
| --- | --- | --- |
| C-C | [CH]=C + [CH2]C(=O)C=CC | 93.9 |
| C-C | [CH2]C=C + CC=C[C]=O | 67.7 |
| C-C | C=CC[C]=O + [CH]=CC | 96.6 |
| C-C | [CH]=CC(=O)CC=C + [CH3] | 102.0 |
| C-H | [CH]=CCC(=O)C=CC + [H] | 111.0 |
| C-H | C=[C]CC(=O)C=CC + [H] | 107.8 |
| C-H | C=C[CH]C(=O)C=CC + [H] | 80.1 |
| C-H | C=CCC(=O)[C]=CC + [H] | 110.1 |
| C-H | C=CCC(=O)C=[C]C + [H] | 107.2 |
| C-H | [CH2]C=CC(=O)CC=C + [H] | 84.7 |

### C=CC=NC(=O)O

| bond | radicals formed | bond dissociation enthalpy (kcal/mol) |
| --- | --- | --- |
| C-C | [CH]=C + [CH]=NC(=O)O | 107.3 |
| C-N | C=CC=[N] + O=[C]O | 82.3 |
| C-O | C=CC=N[C]=O + [OH] | 84.6 |
| C-H | [CH]=CC=NC(=O)O + [H] | 112.3 |
| C-H | C=[C]C=NC(=O)O + [H] | 112.3 |
| C-H | C=C[C]=NC(=O)O + [H] | 100.3 |
| O-H | C=CC=NC([O])=O + [H] | 108.4 |

### CCC(F)CC(C)(C)C

| bond | radicals formed | bond dissociation enthalpy (kcal/mol) |
| --- | --- | --- |
| C-C | [CH3] + [CH2]C(F)CC(C)(C)C | 91.0 |
| C-C | [CH2]C + CC(C)(C)C[CH]F | 89.9 |
| C-F | CC[CH]CC(C)(C)C + [F] | 113.9 |
| C-C | CC[CH]F + [CH2]C(C)(C)C | 90.6 |
| C-C | [CH2]C(F)CC + C[C](C)C | 86.3 |
| C-C | CCC(F)C[C](C)C + [CH3] | 85.8 |
| C-H | [CH2]CC(F)CC(C)(C)C + [H] | 101.6 |
| C-H | C[CH]C(F)CC(C)(C)C + [H] | 99.9 |
| C-H | CC[C](F)CC(C)(C)C + [H] | 97.4 |
| C-H | CCC(F)[CH]C(C)(C)C + [H] | 99.2 |
| C-H | [CH2]C(C)(C)CC(F)CC + [H] | 101.8 |

### COC(C)=NCSC

| bond | radicals formed | bond dissociation enthalpy (kcal/mol) |
| --- | --- | --- |
| C-O | [CH3] + CSCN=C(C)[O] | 71.7 |
| C-O | C[O] + C[C]=NCSC | 97.3 |
| C-C | CO[C]=NCSC + [CH3] | 96.1 |
| C-N | COC(C)=[N] + [CH2]SC | 73.1 |
| C-S | [CH2]N=C(C)OC + C[S] | 62.8 |
| C-S | COC(C)=NC[S] + [CH3] | 74.2 |
| C-H | [CH2]OC(C)=NCSC + [H] | 99.1 |
| C-H | [CH2]C(=NCSC)OC + [H] | 96.0 |
| C-H | COC(C)=N[CH]SC + [H] | 83.9 |
| C-H | [CH2]SCN=C(C)OC + [H] | 94.4 |

### ONC1CCCSC1

| bond | radicals formed | bond dissociation enthalpy (kcal/mol) |
| --- | --- | --- |
| N-O | [OH] + [NH]C1CCCSC1 | 63.7 |
| C-N | [NH]O + [CH]1CCCSC1 | 70.2 |
| O-H | [O]NC1CCCSC1 + [H] | 75.7 |
| N-H | O[N]C1CCCSC1 + [H] | 81.6 |
| C-H | ON[C]1CCCSC1 + [H] | 95.3 |
| C-H | ONC1[CH]CCSC1 + [H] | 99.7 |
| C-H | ONC1C[CH]CSC1 + [H] | 98.3 |
| C-H | ONC1CC[CH]SC1 + [H] | 93.5 |
| C-H | ONC1[CH]SCCC1 + [H] | 94.3 |

### C#CCC(N)CBr

| bond | radicals formed | bond dissociation enthalpy (kcal/mol) |
| --- | --- | --- |
| C-C | [C]#C + [CH2]C(N)CBr | 126.2 |
| C-C | C#C[CH2] + N[CH]CBr | 67.0 |
| C-N | C#CC[CH]CBr + [NH2] | 85.1 |
| C-C | C#CC[CH]N + [CH2]Br | 84.2 |
| C-Br | C#CCC([CH2])N + [Br] | 72.0 |
| C-H | [C]#CCC(N)CBr + [H] | 133.1 |
| C-H | C#C[CH]C(N)CBr + [H] | 90.3 |
| C-H | C#CC[C](N)CBr + [H] | 85.2 |
| N-H | C#CCC([NH])CBr + [H] | 101.6 |
| C-H | C#CCC(N)[CH]Br + [H] | 99.6 |